**Bond dissociation enthalpy by substituent (calculated, isolated molecules, 298.15 K, from a machine-learned potential, ±0.03 eV)**

substituent: molecule; product; bond dissociation enthalpy (eV)
acetamido: CC(=O)Nc1cccc(NCS(C)(=O)=O)c1; CC(=O)Nc1[c]c(NCS(C)(=O)=O)ccc1 + [H]; 4.741
acetoxy: CC(=O)Oc1cccc(NCS(C)(=O)=O)c1; CC(=O)Oc1[c]c(NCS(C)(=O)=O)ccc1 + [H]; 4.760
tert-butyl: CC(C)(C)c1cccc(NCS(C)(=O)=O)c1; CC(C)(C)c1[c]c(NCS(C)(=O)=O)ccc1 + [H]; 4.796
dimethylamino: CN(C)c1cccc(NCS(C)(=O)=O)c1; CN(C)c1[c]c(NCS(C)(=O)=O)ccc1 + [H]; 4.820
isopropyl: CC(C)c1cccc(NCS(C)(=O)=O)c1; CC(C)c1[c]c(NCS(C)(=O)=O)ccc1 + [H]; 4.821
vinyl: C=Cc1cccc(NCS(C)(=O)=O)c1; C=Cc1[c]c(NCS(C)(=O)=O)ccc1 + [H]; 4.834
phenyl: CS(=O)(=O)CNc1cccc(-c2ccccc2)c1; CS(=O)(=O)CNc1[c]c(-c2ccccc2)ccc1 + [H]; 4.846
ethyl: CCc1cccc(NCS(C)(=O)=O)c1; CCc1[c]c(NCS(C)(=O)=O)ccc1 + [H]; 4.850
aminomethyl: CS(=O)(=O)CNc1cccc(CN)c1; CS(=O)(=O)CNc1[c]c(CN)ccc1 + [H]; 4.854
H: CS(=O)(=O)CNc1ccccc1; CS(=O)(=O)CNc1[c]cccc1 + [H]; 4.858
methyl: Cc1cccc(NCS(C)(=O)=O)c1; Cc1[c]c(NCS(C)(=O)=O)ccc1 + [H]; 4.858
cyclopropyl: CS(=O)(=O)CNc1cccc(C2CC2)c1; CS(=O)(=O)CNc1[c]c(C2CC2)ccc1 + [H]; 4.863
methylsulfonyl: CS(=O)(=O)CNc1cccc(S(C)(=O)=O)c1; CS(=O)(=O)CNc1[c]c(S(C)(=O)=O)ccc1 + [H]; 4.868
hydroxymethyl: CS(=O)(=O)CNc1cccc(CO)c1; CS(=O)(=O)CNc1[c]c(CO)ccc1 + [H]; 4.869
acetyl: CC(=O)c1cccc(NCS(C)(=O)=O)c1; CC(=O)c1[c]c(NCS(C)(=O)=O)ccc1 + [H]; 4.869
mercapto: CS(=O)(=O)CNc1cccc(S)c1; CS(=O)(=O)CNc1[c]c(S)ccc1 + [H]; 4.870
carbamoyl: CS(=O)(=O)CNc1cccc(C(N)=O)c1; CS(=O)(=O)CNc1[c]c(C(N)=O)ccc1 + [H]; 4.873
methoxycarbonyl: COC(=O)c1cccc(NCS(C)(=O)=O)c1; COC(=O)c1[c]c(NCS(C)(=O)=O)ccc1 + [H]; 4.875
methylthio: CSc1cccc(NCS(C)(=O)=O)c1; CSc1[c]c(NCS(C)(=O)=O)ccc1 + [H]; 4.880
methoxy: COc1cccc(NCS(C)(=O)=O)c1; COc1[c]c(NCS(C)(=O)=O)ccc1 + [H]; 4.882
amino: CS(=O)(=O)CNc1cccc(N)c1; CS(=O)(=O)CNc1[c]c(N)ccc1 + [H]; 4.896
bromo: CS(=O)(=O)CNc1cccc(Br)c1; CS(=O)(=O)CNc1[c]c(Br)ccc1 + [H]; 4.907
trifluoromethyl: CS(=O)(=O)CNc1cccc(C(F)(F)F)c1; CS(=O)(=O)CNc1[c]c(C(F)(F)F)ccc1 + [H]; 4.910
ethynyl: C#Cc1cccc(NCS(C)(=O)=O)c1; C#Cc1[c]c(NCS(C)(=O)=O)ccc1 + [H]; 4.910
hydroxy: CS(=O)(=O)CNc1cccc(O)c1; CS(=O)(=O)CNc1[c]c(O)ccc1 + [H]; 4.919
cyano: CS(=O)(=O)CNc1cccc(C#N)c1; CS(=O)(=O)CNc1[c]c(C#N)ccc1 + [H]; 4.932
chloro: CS(=O)(=O)CNc1cccc(Cl)c1; CS(=O)(=O)CNc1[c]c(Cl)ccc1 + [H]; 4.933
carboxy: CS(=O)(=O)CNc1cccc(C(=O)O)c1; CS(=O)(=O)CNc1[c]c(C(=O)O)ccc1 + [H]; 4.941
formyl: CS(=O)(=O)CNc1cccc(C=O)c1; CS(=O)(=O)CNc1[c]c(C=O)ccc1 + [H]; 4.946
nitro: CS(=O)(=O)CNc1cccc([N+](=O)[O-])c1; CS(=O)(=O)CNc1[c]c([N+](=O)[O-])ccc1 + [H]; 4.968
fluoro: CS(=O)(=O)CNc1cccc(F)c1; CS(=O)(=O)CNc1[c]c(F)ccc1 + [H]; 4.979

tert-butyl: CC(C)(C)c1ccc(C(F)(F)F)nc1; CC(C)(C)c1[c]cc(C(F)(F)F)nc1 + [H]; 4.836
dimethylamino: CN(C)c1ccc(C(F)(F)F)nc1; CN(C)c1[c]cc(C(F)(F)F)nc1 + [H]; 4.838
carbamoyl: NC(=O)c1ccc(C(F)(F)F)nc1; NC(=O)c1[c]cc(C(F)(F)F)nc1 + [H]; 4.842
isopropyl: CC(C)c1ccc(C(F)(F)F)nc1; CC(C)c1[c]cc(C(F)(F)F)nc1 + [H]; 4.857
cyclopropyl: FC(F)(F)c1ccc(C2CC2)cn1; FC(F)(F)c1c[c]c(C2CC2)cn1 + [H]; 4.864
vinyl: C=Cc1ccc(C(F)(F)F)nc1; C=Cc1[c]cc(C(F)(F)F)nc1 + [H]; 4.868
methylthio: CSc1ccc(C(F)(F)F)nc1; CSc1[c]cc(C(F)(F)F)nc1 + [H]; 4.870
methyl: Cc1ccc(C(F)(F)F)nc1; Cc1[c]cc(C(F)(F)F)nc1 + [H]; 4.877
ethyl: CCc1ccc(C(F)(F)F)nc1; CCc1[c]cc(C(F)(F)F)nc1 + [H]; 4.879
acetyl: CC(=O)c1ccc(C(F)(F)F)nc1; CC(=O)c1[c]cc(C(F)(F)F)nc1 + [H]; 4.879
phenyl: FC(F)(F)c1ccc(-c2ccccc2)cn1; FC(F)(F)c1c[c]c(-c2ccccc2)cn1 + [H]; 4.889
H: FC(F)(F)c1ccccn1 (2-trifluoromethylpyridine); FC(F)(F)c1c[c]ccn1 + [H]; 4.889
methoxy: COc1ccc(C(F)(F)F)nc1; COc1[c]cc(C(F)(F)F)nc1 + [H]; 4.893
benzyl: FC(F)(F)c1ccc(Cc2ccccc2)cn1; FC(F)(F)c1c[c]c(Cc2ccccc2)cn1 + [H]; 4.898
aminomethyl: NCc1ccc(C(F)(F)F)nc1; NCc1[c]cc(C(F)(F)F)nc1 + [H]; 4.901
hydroxymethyl: OCc1ccc(C(F)(F)F)nc1; OCc1[c]cc(C(F)(F)F)nc1 + [H]; 4.905
amino: Nc1ccc(C(F)(F)F)nc1; Nc1[c]cc(C(F)(F)F)nc1 + [H]; 4.912
mercapto: FC(F)(F)c1ccc(S)cn1; FC(F)(F)c1c[c]c(S)cn1 + [H]; 4.918
acetamido: CC(=O)Nc1ccc(C(F)(F)F)nc1; CC(=O)Nc1[c]cc(C(F)(F)F)nc1 + [H]; 4.922
hydroxy: Oc1ccc(C(F)(F)F)nc1; Oc1[c]cc(C(F)(F)F)nc1 + [H]; 4.935
formyl: O=Cc1ccc(C(F)(F)F)nc1; O=Cc1[c]cc(C(F)(F)F)nc1 + [H]; 4.937
ethynyl: C#Cc1ccc(C(F)(F)F)nc1; C#Cc1[c]cc(C(F)(F)F)nc1 + [H]; 4.948
methoxycarbonyl: COC(=O)c1ccc(C(F)(F)F)nc1; COC(=O)c1[c]cc(C(F)(F)F)nc1 + [H]; 4.950
bromo: FC(F)(F)c1ccc(Br)cn1; FC(F)(F)c1c[c]c(Br)cn1 + [H]; 4.951
trifluoromethyl: FC(F)(F)c1ccc(C(F)(F)F)nc1; FC(F)(F)c1[c]cc(C(F)(F)F)nc1 + [H]; 4.955
carboxy: O=C(O)c1ccc(C(F)(F)F)nc1; O=C(O)c1[c]cc(C(F)(F)F)nc1 + [H]; 4.955
methylsulfonyl: CS(=O)(=O)c1ccc(C(F)(F)F)nc1; CS(=O)(=O)c1[c]cc(C(F)(F)F)nc1 + [H]; 4.966
chloro: FC(F)(F)c1ccc(Cl)cn1; FC(F)(F)c1c[c]c(Cl)cn1 + [H]; 4.971
cyano: N#Cc1ccc(C(F)(F)F)nc1; N#Cc1[c]cc(C(F)(F)F)nc1 + [H]; 4.973
acetoxy: CC(=O)Oc1ccc(C(F)(F)F)nc1; CC(=O)Oc1[c]cc(C(F)(F)F)nc1 + [H]; 4.982
fluoro: Fc1ccc(C(F)(F)F)nc1; Fc1[c]cc(C(F)(F)F)nc1 + [H]; 5.007
nitro: O=[N+]([O-])c1ccc(C(F)(F)F)nc1; O=[N+]([O-])c1[c]cc(C(F)(F)F)nc1 + [H]; 5.030